Enthalpies of homolysis of C=CCC(N)CC(C)C (calculated, gas phase, 298.15 K, ±2 kJ/mol):

| bond | radicals formed | enthalpy of homolysis (kJ/mol) |
| --- | --- | --- |
| C-C | allyl radical ([CH2]C=C) + CC(C)C[CH]N | 282.5 |
| C-C | C=CC[CH]N + [CH2]C(C)C | 339.4 |
| C-H | C=C[CH]C(N)CC(C)C + hydrogen atom ([H]) | 354.1 |
| C-N | C=CC[CH]CC(C)C + amino radical ([NH2]) | 357.9 |
| C-C | C=CCC(N)C[CH]C + methyl radical ([CH3]) | 362.4 |
| C-C | [CH2]C(N)CC=C + isopropyl radical (C[CH]C) | 366.3 |
| C-H | C=CC[C](N)CC(C)C + hydrogen atom ([H]) | 376.2 |
| C-H | C=CCC(N)C[C](C)C + hydrogen atom ([H]) | 404.0 |
| C-H | C=CCC(N)[CH]C(C)C + hydrogen atom ([H]) | 412.7 |
| N-H | C=CCC([NH])CC(C)C + hydrogen atom ([H]) | 419.5 |
| C-C | vinyl radical ([CH]=C) + [CH2]C(N)CC(C)C | 420.4 |
| C-H | [CH2]C(C)CC(N)CC=C + hydrogen atom ([H]) | 423.1 |
| C-H | C=[C]CC(N)CC(C)C + hydrogen atom ([H]) | 448.0 |
| C-H | [CH]=CCC(N)CC(C)C + hydrogen atom ([H]) | 464.1 |